Relaxed molecules, calculated positions (Å). Atoms in no particular order

H1: at (0.312, 3.175, -1.611)
S2: at (-1.357, -0.986, -0.470)
C3: at (0.258, 1.122, -1.137)
H4: at (4.179, 0.866, 3.076)
H5: at (2.139, -0.332, 2.379)
H6: at (1.427, -1.345, -1.134)
C7: at (0.206, 2.422, -0.845)
H8: at (5.800, 1.650, 1.375)
H9: at (5.363, 1.223, -1.023)
C10: at (4.658, 0.887, -0.275)
C11: at (-2.623, 0.210, -0.270)
C12: at (-5.053, -2.128, -0.771)
C13: at (1.317, -0.924, -0.132)
C14: at (2.843, 0.014, 1.631)
C15: at (0.120, 0.036, -0.126)
C16: at (3.991, 0.688, 2.026)
H17: at (-4.591, 0.719, 0.123)
C18: at (-4.371, -1.466, 0.426)
H19: at (0.069, 2.759, 0.174)
C20: at (-3.873, -0.093, 0.101)
H21: at (3.318, 0.029, -1.715)
H22: at (0.003, 0.464, 0.870)
H23: at (-3.534, -2.083, 0.756)
C24: at (2.586, -0.232, 0.282)
H25: at (-5.076, -1.406, 1.257)
C26: at (3.506, 0.213, -0.665)
H27: at (-2.344, 1.223, -0.524)
H28: at (-5.893, -1.528, -1.123)
H29: at (0.395, 0.798, -2.163)
H30: at (1.101, -1.751, 0.547)
H31: at (-5.428, -3.117, -0.510)
H32: at (-4.351, -2.236, -1.597)
C33: at (4.904, 1.127, 1.071)

Bonds of each atom but hydrogen, with their lengths:
S2: C11 1.753, C15 1.829
C3: C7 1.333, C15 1.490, H29 1.085
C7: H1 1.079, C3 1.333, H19 1.082
C10: H9 1.081, C26 1.390, C33 1.389
C11: S2 1.753, C20 1.339, H27 1.081
C12: C18 1.528, H28 1.091, H31 1.089, H32 1.089
C13: H6 1.092, C15 1.534, C24 1.504, H30 1.092
C14: H5 1.084, C16 1.389, C24 1.395
C15: S2 1.829, C3 1.490, C13 1.534, H22 1.090
C16: H4 1.081, C14 1.389, C33 1.392
C18: C12 1.528, C20 1.496, H23 1.091, H25 1.091
C20: C11 1.339, H17 1.084, C18 1.496
C24: C13 1.504, C14 1.395, C26 1.393
C26: C10 1.390, H21 1.082, C24 1.393
C33: H8 1.081, C10 1.389, C16 1.392

Double bonds: C3=C7, C11=C20
Aromatic bonds: C10:C26, C10:C33, C14:C16, C14:C24, C16:C33, C24:C26

SMILES: C=C[C@H](Cc1ccccc1)S/C=C\CC

Atoms in the order of the SMILES: C7, C3, C15, C13, C24, C26, C10, C33, C16, C14, S2, C11, C20, C18, C12


H1: at (-2.174, -0.033, -1.097)
O2: at (-1.731, 0.404, -0.360)
C3: at (-1.272, -1.517, -3.325)
H4: at (-1.364, -1.526, 1.154)
H5: at (2.709, 1.772, 2.400)
H6: at (0.645, 0.461, -1.696)
C7: at (0.877, 1.002, 1.710)
H8: at (1.291, 2.725, 2.843)
C9: at (0.264, -0.513, -1.395)
H10: at (1.624, 1.201, 3.667)
C11: at (-0.561, -0.327, -0.113)
H12: at (1.110, -1.160, -1.168)
C13: at (0.212, 0.423, 0.888)
O14: at (-0.862, -1.623, 0.340)
C15: at (-0.549, -1.081, -2.465)
H16: at (-1.886, -1.922, -4.090)
C17: at (1.667, 1.713, 2.709)

Bonds of each atom but hydrogen, with their lengths:
O2: H1 0.965, C11 1.402
C3: C15 1.205, H16 1.061
C7: C13 1.205, C17 1.459
C9: H6 1.088, C11 1.536, H12 1.089, C15 1.459
C11: O2 1.402, C9 1.536, C13 1.470, O14 1.405
C13: C7 1.205, C11 1.470
O14: H4 0.961, C11 1.405
C15: C3 1.205, C9 1.459
C17: H5 1.088, C7 1.459, H8 1.088, H10 1.087

Triple bonds: C3#C15, C7#C13

SMILES: C#CCC(O)(O)C#CC

Atoms in the order of the SMILES: C3, C15, C9, C11, O14, O2, C13, C7, C17


H1: at (3.110, 0.769, 2.162)
O2: at (-1.899, -0.240, -2.665)
H3: at (-0.614, -1.782, -3.365)
H4: at (0.172, -0.135, -3.139)
H5: at (-2.560, 1.278, 0.355)
C6: at (-0.958, 0.412, 1.518)
O7: at (-1.099, 0.544, 2.702)
N8: at (-1.715, 0.735, 0.432)
C9: at (-0.722, 0.324, -0.572)
C10: at (-0.608, -0.829, -2.855)
C11: at (-1.196, -0.725, -1.521)
H12: at (-1.638, -1.609, -1.070)
H13: at (2.427, -0.875, 2.116)
H14: at (0.246, -1.238, 0.700)
H15: at (-0.280, 1.160, -1.112)
C16: at (0.158, -0.155, 0.600)
H17: at (1.520, 0.403, 2.905)
O18: at (1.956, 1.263, -0.049)
C19: at (2.197, 0.190, 2.076)
C20: at (1.504, 0.510, 0.784)

Bonds of each atom but hydrogen, with their lengths:
O2: C10 1.432, C11 1.428
C6: O7 1.200, N8 1.363, C16 1.552
O7: C6 1.200
N8: H5 1.007, C6 1.363, C9 1.471
C9: N8 1.471, C11 1.492, H15 1.089, C16 1.542
C10: O2 1.432, H3 1.081, H4 1.082, C11 1.462
C11: O2 1.428, C9 1.492, C10 1.462, H12 1.086
C16: C6 1.552, C9 1.542, H14 1.091, C20 1.513
O18: C20 1.210
C19: H1 1.085, H13 1.090, H17 1.091, C20 1.501
C20: C16 1.513, O18 1.210, C19 1.501

Double bonds: C6=O7, O18=C20

SMILES: CC(=O)[C@H]1C(=O)N[C@@H]1[C@@H]1CO1

Atoms in the order of the SMILES: C19, C20, O18, C16, C6, O7, N8, C9, C11, C10, O2


H1: at (-2.265, -3.728, -0.798)
C2: at (-3.358, -1.936, -0.351)
C3: at (-3.297, -0.548, -0.264)
H4: at (1.829, 1.688, 2.397)
C5: at (2.243, 1.426, -0.210)
H6: at (0.262, 1.337, 0.609)
H7: at (1.029, -0.530, -1.690)
C8: at (-2.227, -2.650, -0.725)
H9: at (-4.280, -2.455, -0.131)
C10: at (-1.041, -1.980, -1.010)
H11: at (1.775, -1.328, 0.555)
C12: at (2.859, 2.190, 0.709)
C13: at (-2.112, 0.116, -0.549)
H14: at (-0.163, -2.542, -1.305)
N15: at (2.400, 2.415, 1.990)
H16: at (-2.071, 1.196, -0.480)
O17: at (1.272, -0.338, 2.233)
C18: at (0.320, 0.139, -1.195)
H19: at (-4.173, 0.015, 0.024)
C20: at (1.342, -0.425, 1.027)
H21: at (0.148, 0.976, -1.874)
H22: at (3.071, 2.796, 2.631)
H23: at (2.683, 1.337, -1.193)
C24: at (-0.968, -0.591, -0.925)
H25: at (3.755, 2.733, 0.442)
C26: at (0.963, 0.685, 0.080)

Bonds of each atom but hydrogen, with their lengths:
C2: C3 1.392, C8 1.389, H9 1.081
C3: C2 1.392, C13 1.388, H19 1.080
C5: C12 1.345, H23 1.081, C26 1.507
C8: H1 1.081, C2 1.389, C10 1.392
C10: C8 1.392, H14 1.083, C24 1.394
C12: C5 1.345, N15 1.379, H25 1.081
C13: C3 1.388, H16 1.083, C24 1.396
N15: H4 1.010, C12 1.379, H22 1.003
O17: C20 1.211
C18: H7 1.093, H21 1.091, C24 1.505, C26 1.529
C20: H11 1.107, O17 1.211, C26 1.507
C24: C10 1.394, C13 1.396, C18 1.505
C26: C5 1.507, H6 1.094, C18 1.529, C20 1.507

Double bonds: C5=C12, O17=C20
Aromatic bonds: C2:C3, C2:C8, C3:C13, C8:C10, C10:C24, C13:C24

SMILES: N/C=C\[C@H](C=O)Cc1ccccc1

Atoms in the order of the SMILES: N15, C12, C5, C26, C20, O17, C18, C24, C10, C8, C2, C3, C13


H1: at (2.434, 3.400, 0.236)
O2: at (-0.234, -4.339, 1.092)
C3: at (-0.542, -1.809, 1.342)
B4: at (-0.561, -3.140, 0.525)
H5: at (-1.741, 0.884, -1.863)
H6: at (-0.295, -1.805, 2.397)
H7: at (-0.770, 0.323, 1.416)
O8: at (-1.180, -0.431, -0.466)
C9: at (0.706, 2.229, -0.136)
H10: at (2.774, 1.763, -0.348)
H11: at (-0.012, -4.261, 2.017)
O12: at (-0.894, -3.183, -0.793)
C13: at (2.121, 2.629, -0.459)
N14: at (0.089, 1.477, -1.105)
O15: at (0.145, 2.535, 0.898)
H16: at (2.206, 2.993, -1.481)
H17: at (-1.115, -2.304, -1.109)
C18: at (-0.812, -0.597, 0.844)
H19: at (0.633, 1.174, -1.892)
C20: at (-1.211, 0.917, -0.917)
H21: at (-1.740, 1.540, -0.199)

Bonds of each atom but hydrogen, with their lengths:
O2: B4 1.366, H11 0.954
C3: B4 1.562, H6 1.084, C18 1.338
B4: O2 1.366, C3 1.562, O12 1.360
O8: C18 1.371, C20 1.422
C9: C13 1.506, N14 1.373, O15 1.216
O12: B4 1.360, H17 0.960
C13: H1 1.084, C9 1.506, H10 1.090, H16 1.088
N14: C9 1.373, H19 1.004, C20 1.428
O15: C9 1.216
C18: C3 1.338, H7 1.084, O8 1.371
C20: H5 1.085, O8 1.422, N14 1.428, H21 1.088

Double bonds: C3=C18, C9=O15

SMILES: CC(=O)NCO/C=C\B(O)O

Atoms in the order of the SMILES: C13, C9, O15, N14, C20, O8, C18, C3, B4, O12, O2


C1: at (-2.592, -2.041, -0.089)
C2: at (1.631, -1.868, 0.890)
H3: at (3.547, -2.683, 1.257)
H4: at (1.091, -2.708, 1.298)
C5: at (-1.069, 0.612, -0.225)
C6: at (0.880, -0.745, 0.371)
H7: at (0.122, 4.084, -1.843)
H8: at (-2.918, -3.053, 0.138)
O9: at (-2.261, 0.844, -0.206)
C10: at (-0.151, 1.668, -0.847)
C11: at (0.458, 3.912, -0.825)
H12: at (3.517, -1.004, 0.485)
H13: at (-3.385, -1.335, 0.146)
H14: at (1.481, 0.065, -0.026)
O15: at (-0.293, 2.840, -0.236)
H16: at (-2.370, -1.936, -1.150)
H17: at (1.518, 3.670, -0.831)
O18: at (-1.136, -2.353, 1.763)
H19: at (0.262, 4.776, -0.201)
C20: at (-1.389, -1.725, 0.756)
C21: at (2.972, -1.853, 0.877)
O22: at (0.558, 1.459, -1.798)
C23: at (-0.467, -0.627, 0.296)

Bonds of each atom but hydrogen, with their lengths:
C1: H8 1.087, H13 1.087, H16 1.089, C20 1.504
C2: H4 1.079, C6 1.447, C21 1.341
C5: O9 1.215, C10 1.531, C23 1.473
C6: C2 1.447, H14 1.084, C23 1.354
O9: C5 1.215
C10: C5 1.531, O15 1.329, O22 1.204
C11: H7 1.086, O15 1.435, H17 1.087, H19 1.084
O15: C10 1.329, C11 1.435
O18: C20 1.213
C20: C1 1.504, O18 1.213, C23 1.506
C21: C2 1.341, H3 1.079, H12 1.082
O22: C10 1.204
C23: C5 1.473, C6 1.354, C20 1.506

Double bonds: C2=C21, C5=O9, C6=C23, C10=O22, O18=C20

SMILES: C=C/C=C(\C(C)=O)C(=O)C(=O)OC

Atoms in the order of the SMILES: C21, C2, C6, C23, C20, C1, O18, C5, O9, C10, O22, O15, C11